Electron affinities of radicals (computed, gas phase, 298.15 K, ±0.02 eV)

radical: anion; electron affinity (eV)
[CH2]S(=O)(=O)C1CCCC(F)C1: [CH2-]S(=O)(=O)C1CCCC(F)C1; 2.387
CS(=O)(=O)[C]1CCCC(F)C1: CS(=O)(=O)[C-]1CCCC(F)C1; 2.045
[CH2]S(=O)(=O)C1CCCC(N)C1: [CH2-]S(=O)(=O)C1CCCC(N)C1; 2.314
CS(=O)(=O)[C]1CCCC(N)C1: CS(=O)(=O)[C-]1CCCC(N)C1; 1.870
CS(=O)(=O)C1CCCC([NH])C1: CS(=O)(=O)C1CCCC([NH-])C1; 1.460
[CH2]S(=O)(=O)C1CCCC(N=[N+]=[N-])C1: [CH2-]S(=O)(=O)C1CCCC(N=[N+]=[N-])C1; 2.465
CS(=O)(=O)[C]1CCCC(N=[N+]=[N-])C1: CS(=O)(=O)[C-]1CCCC(N=[N+]=[N-])C1; 2.158
[CH2]S(=O)(=O)C1CCCC(O)C1: [CH2-]S(=O)(=O)C1CCCC(O)C1; 2.360
CS(=O)(=O)[C]1CCCC(O)C1: CS(=O)(=O)[C-]1CCCC(O)C1; 2.094
CS(=O)(=O)C1CCCC([O])C1: CS(=O)(=O)C1CCCC([O-])C1; 2.569
[CH2]S(=O)(=O)C1CCCC(S(C)(=O)=O)C1: [CH2-]S(=O)(=O)C1CCCC(S(C)(=O)=O)C1; 2.593
CS(=O)(=O)[C]1CCCC(S(C)(=O)=O)C1: CS(=O)(=O)[C-]1CCCC(S(C)(=O)=O)C1; 2.280
[CH2]S(=O)(=O)C1CCCC(S)C1: [CH2-]S(=O)(=O)C1CCCC(S)C1; 2.396
CS(=O)(=O)[C]1CCCC(S)C1: CS(=O)(=O)[C-]1CCCC(S)C1; 2.052
CS(=O)(=O)C1CCCC([S])C1: CS(=O)(=O)C1CCCC([S-])C1; 2.534
[CH2]S(=O)(=O)OC1CCCC(N)C1: [CH2-]S(=O)(=O)OC1CCCC(N)C1; 2.432
CS(=O)(=O)OC1CCCC([NH])C1: CS(=O)(=O)OC1CCCC([NH-])C1; 1.526
CSC1CCC[C](C(=O)N=[N+]=[N-])C1: CSC1CCC[C-](C(=O)N=[N+]=[N-])C1; 2.229
CSC1CCC[C](C(=O)O)C1: CSC1CCC[C-](C(=O)O)C1; 1.786
CSC1CCCC(C([O])=O)C1: CSC1CCCC(C(=O)[O-])C1; 3.609
CSC1CCC[C](C(C)=O)C1: CSC1CCC[C-](C(C)=O)C1; 1.736
[CH2]C(=O)C1CCCC(SC)C1: [CH2-]C(=O)C1CCCC(SC)C1; 2.029